Reaction energies, calculated (isolated molecules, 298.15 K, ±0.4 to 1.1 kcal/mol)

reaction: type | reaction enthalpy (kcal/mol)
- O=[N+]([O-])c1cc(C(F)(F)F)ccc1C1CC1C=CCCO + water (O) ⇌ OCCC=CC1CC1c1ccc(C(F)(F)F)cc1 + nitric acid (O[N+](=O)[O-]): reverse of the nitration of the aromatic ring with nitric acid | 24.9
- OCCC(Br)C(Br)C1CC1c1ccc(C(F)(F)F)cc1 ⇌ OCCC=CC1CC1c1ccc(C(F)(F)F)cc1 + bromine (BrBr): reverse of the addition of bromine to the C=C bond | 28.2
- OCCCC(Cl)C1CC1c1ccc(C(F)(F)F)cc1 ⇌ OCCC=CC1CC1c1ccc(C(F)(F)F)cc1 + hydrogen chloride (Cl): reverse of the addition of hydrogen chloride to the C=C bond | 13.7
- C=CC=CC1CC1c1ccc(C(F)(F)F)cc1 + water (O) ⇌ OCCC=CC1CC1c1ccc(C(F)(F)F)cc1: reverse of the loss of water | -5.9
- O=[N+]([O-])c1cc(C2CC2C=CCCO)ccc1C(F)(F)F + water (O) ⇌ OCCC=CC1CC1c1ccc(C(F)(F)F)cc1 + nitric acid (O[N+](=O)[O-]): reverse of the nitration of the aromatic ring with nitric acid | 21.5
- C=CCCO + CC1CC1c1ccc(C(F)(F)F)cc1 ⇌ OCCC=CC1CC1c1ccc(C(F)(F)F)cc1 + methane (C): reverse of the exchange of groups with methane | -5.6
- OCCC=CCCCc1ccc(C(F)(F)F)cc1 ⇌ OCCC=CC1CC1c1ccc(C(F)(F)F)cc1 + hydrogen ([H][H]): reverse of the opening of the three-membered ring with hydrogen | 32.7
- OCCCC(Br)C1CC1c1ccc(C(F)(F)F)cc1 ⇌ OCCC=CC1CC1c1ccc(C(F)(F)F)cc1 + hydrogen bromide (Br): reverse of the addition of hydrogen bromide to the C=C bond | 15.9
- [SiH3]C=CC1CC1c1cc(Cl)co1 + hydrogen chloride (Cl) ⇌ [SiH3]C=CC1CC1c1ccco1 + chlorine (ClCl): reverse of the chlorination of the aromatic ring | 26.2
- CC(CC=C[SiH3])c1ccco1 ⇌ [SiH3]C=CC1CC1c1ccco1 + hydrogen ([H][H]): reverse of the opening of the three-membered ring with hydrogen | 34.6
- O=[N+]([O-])c1coc(C2CC2C=C[SiH3])c1 + water (O) ⇌ [SiH3]C=CC1CC1c1ccco1 + nitric acid (O[N+](=O)[O-]): reverse of the nitration of the aromatic ring with nitric acid | 26.9
- [SiH3]CC(Cl)C1CC1c1ccco1 ⇌ [SiH3]C=CC1CC1c1ccco1 + hydrogen chloride (Cl): reverse of the addition of hydrogen chloride to the C=C bond | 15.4
- [SiH3]C1CC=CCC1C1CC1c1ccco1 ⇌ [SiH3]C=CC1CC1c1ccco1 + 1,3-butadiene (C=CC=C): reverse of the Diels-Alder reaction with 1,3-butadiene | 37.4
- OC(C[SiH3])C1CC1c1ccco1 ⇌ [SiH3]C=CC1CC1c1ccco1 + water (O): reverse of the addition of water to the C=C bond | 9.8
- [SiH3]C=CC1CC1(Cl)c1ccco1 + hydrogen chloride (Cl) ⇌ [SiH3]C=CC1CC1c1ccco1 + chlorine (ClCl): reverse of the chlorination of a saturated carbon | 27.1
- CC(C=C[SiH3])Cc1ccco1 ⇌ [SiH3]C=CC1CC1c1ccco1 + hydrogen ([H][H]): reverse of the opening of the three-membered ring with hydrogen | 34.8
- aminocyclopropane (NC1CC1) + hydrogen bromide (Br) ⇌ bromocyclopropane (BrC1CC1) + ammonia (N): reverse of the exchange of bromine for amino | -1.9
- chlorocyclopropane (ClC1CC1) + hydrogen bromide (Br) ⇌ bromocyclopropane (BrC1CC1) + hydrogen chloride (Cl): reverse of the exchange of bromine for chlorine | -1.6
- ClC1CC1Br + hydrogen chloride (Cl) ⇌ bromocyclopropane (BrC1CC1) + chlorine (ClCl): reverse of the chlorination of a saturated carbon | 27.3
- CCCBr ⇌ bromocyclopropane (BrC1CC1) + hydrogen ([H][H]): reverse of the opening of the three-membered ring with hydrogen | 39.4
- CC(C)Br ⇌ bromocyclopropane (BrC1CC1) + hydrogen ([H][H]): reverse of the opening of the three-membered ring with hydrogen | 42.1
- ClC1(Br)CC1 + hydrogen chloride (Cl) ⇌ bromocyclopropane (BrC1CC1) + chlorine (ClCl): reverse of the chlorination of a saturated carbon | 25.8
- C1=CC1 + hydrogen bromide (Br) ⇌ bromocyclopropane (BrC1CC1): reverse of the loss of hydrogen bromide | -40.4
- C#CC1(Cl)CC1N(C)C + hydrogen chloride (Cl) ⇌ C#CC1CC1N(C)C + chlorine (ClCl): reverse of the chlorination of a saturated carbon | 25.3
- C#CCCCN(C)C ⇌ C#CC1CC1N(C)C + hydrogen ([H][H]): reverse of the opening of the three-membered ring with hydrogen | 32.7
- C=CC1CC1N(C)C ⇌ C#CC1CC1N(C)C + hydrogen ([H][H]): reverse of the hydrogenation of the C#C bond to C=C | 40.6
- C#CC1C(Cl)C1N(C)C + hydrogen chloride (Cl) ⇌ C#CC1CC1N(C)C + chlorine (ClCl): reverse of the chlorination of a saturated carbon | 26.6
- C#CC(C)CN(C)C ⇌ C#CC1CC1N(C)C + hydrogen ([H][H]): reverse of the opening of the three-membered ring with hydrogen | 33.3
- acetylene (C#C) + CC1CC1N(C)C ⇌ C#CC1CC1N(C)C + methane (C): reverse of the exchange of groups with methane | -7.7
- C#CCC(C)CB(O)O ⇌ C#CCC1CC1B(O)O + hydrogen ([H][H]): reverse of the opening of the three-membered ring with hydrogen | 34.1
- C=CCC1CC1B(O)O ⇌ C#CCC1CC1B(O)O + hydrogen ([H][H]): reverse of the hydrogenation of the C#C bond to C=C | 39.8
- C#CC(Cl)C1CC1B(O)O + hydrogen chloride (Cl) ⇌ C#CCC1CC1B(O)O + chlorine (ClCl): reverse of the chlorination of a saturated carbon | 27.3
- propyne (C#CC) + CC1CC1B(O)O ⇌ C#CCC1CC1B(O)O + methane (C): reverse of the exchange of groups with methane | -2.3
- C#CCCC(C)B(O)O ⇌ C#CCC1CC1B(O)O + hydrogen ([H][H]): reverse of the opening of the three-membered ring with hydrogen | 30.8
- acetylene (C#C) + CCC1CC1B(O)O ⇌ C#CCC1CC1B(O)O + methane (C): reverse of the exchange of groups with methane | -7.0
- C#CCC1C(Cl)C1B(O)O + hydrogen chloride (Cl) ⇌ C#CCC1CC1B(O)O + chlorine (ClCl): reverse of the chlorination of a saturated carbon | 27.7
- C#CCC1CC1N + acetic acid (CC(=O)O) ⇌ C#CCC1CC1NC(C)=O + water (O): reverse of the hydrolysis of the C(=O)-N bond | -4.6
- C#CCC1CC1(Cl)NC(C)=O + hydrogen chloride (Cl) ⇌ C#CCC1CC1NC(C)=O + chlorine (ClCl): reverse of the chlorination of a saturated carbon | 29.5
- C#CCCCCNC(C)=O ⇌ C#CCC1CC1NC(C)=O + hydrogen ([H][H]): reverse of the opening of the three-membered ring with hydrogen | 35.5
- C=CCC1CC1NC(C)=O ⇌ C#CCC1CC1NC(C)=O + hydrogen ([H][H]): reverse of the hydrogenation of the C#C bond to C=C | 40.3
- acetylene (C#C) + CCC1CC1NC(C)=O ⇌ C#CCC1CC1NC(C)=O + methane (C): reverse of the exchange of groups with methane | -6.7
- C#CCCC(C)NC(C)=O ⇌ C#CCC1CC1NC(C)=O + hydrogen ([H][H]): reverse of the opening of the three-membered ring with hydrogen | 38.0
- C#CC(Cl)C1CC1NC(C)=O + hydrogen chloride (Cl) ⇌ C#CCC1CC1NC(C)=O + chlorine (ClCl): reverse of the chlorination of a saturated carbon | 26.9
- C#CCC(C)COc1ccccc1 ⇌ C#CCC1CC1Oc1ccccc1 + hydrogen ([H][H]): reverse of the opening of the three-membered ring with hydrogen | 37.6
- C#CCC1CC1Oc1ccccc1Cl + hydrogen chloride (Cl) ⇌ C#CCC1CC1Oc1ccccc1 + chlorine (ClCl): reverse of the chlorination of the aromatic ring | 27.2
- C#CCC1CC1Oc1cccc(Cl)c1 + hydrogen chloride (Cl) ⇌ C#CCC1CC1Oc1ccccc1 + chlorine (ClCl): reverse of the chlorination of the aromatic ring | 29.4
- C#CCCCCOc1ccccc1 ⇌ C#CCC1CC1Oc1ccccc1 + hydrogen ([H][H]): reverse of the opening of the three-membered ring with hydrogen | 35.7
- acetylene (C#C) + CCC1CC1Oc1ccccc1 ⇌ C#CCC1CC1Oc1ccccc1 + methane (C): reverse of the exchange of groups with methane | -7.1
- C#CCC1CC1Oc1ccc([N+](=O)[O-])cc1 + water (O) ⇌ C#CCC1CC1Oc1ccccc1 + nitric acid (O[N+](=O)[O-]): reverse of the nitration of the aromatic ring with nitric acid | 31.1
- C#CCC1C(Cl)C1Oc1ccccc1 + hydrogen chloride (Cl) ⇌ C#CCC1CC1Oc1ccccc1 + chlorine (ClCl): reverse of the chlorination of a saturated carbon | 27.0
- C#CCC1CC1Oc1cccc([N+](=O)[O-])c1 + water (O) ⇌ C#CCC1CC1Oc1ccccc1 + nitric acid (O[N+](=O)[O-]): reverse of the nitration of the aromatic ring with nitric acid | 31.6
- acetylene (C#C) + CCC1CC1P(C)C ⇌ C#CCC1CC1P(C)C + methane (C): reverse of the exchange of groups with methane | -6.6
- C#CCC(C)CP(C)C ⇌ C#CCC1CC1P(C)C + hydrogen ([H][H]): reverse of the opening of the three-membered ring with hydrogen | 34.9
- C#CCC1CC1(Cl)P(C)C + hydrogen chloride (Cl) ⇌ C#CCC1CC1P(C)C + chlorine (ClCl): reverse of the chlorination of a saturated carbon | 29.5
- propyne (C#CC) + CC1CC1P(C)C ⇌ C#CCC1CC1P(C)C + methane (C): reverse of the exchange of groups with methane | -2.2
- C#CCC1CC1P(C)CCl + hydrogen chloride (Cl) ⇌ C#CCC1CC1P(C)C + chlorine (ClCl): reverse of the chlorination of a saturated carbon | 27.5
- C#CCCC(C)P(C)C ⇌ C#CCC1CC1P(C)C + hydrogen ([H][H]): reverse of the opening of the three-membered ring with hydrogen | 33.2
- C=CCC1CC1P(C)C ⇌ C#CCC1CC1P(C)C + hydrogen ([H][H]): reverse of the hydrogenation of the C#C bond to C=C | 40.3